# Bond lengths and angles (computed, gas phase, atoms numbered as in the SMILES, hydrogens last)

## N#CC[C@@H](O)/C=C\c1ccc(C#N)cc1

{"bond": "N1#C2", "length_angstrom": 1.156}
{"bond": "C2-C3", "length_angstrom": 1.462}
{"bond": "C3-C4", "length_angstrom": 1.534}
{"bond": "C4-O5", "length_angstrom": 1.421}
{"bond": "C4-C6", "length_angstrom": 1.501}
{"bond": "C6=C7", "length_angstrom": 1.340}
{"bond": "C7-C8", "length_angstrom": 1.470}
{"bond": "C8:C9", "length_angstrom": 1.400}
{"bond": "C9:C10", "length_angstrom": 1.387}
{"bond": "C10:C11", "length_angstrom": 1.395}
{"bond": "C11-C12", "length_angstrom": 1.434}
{"bond": "C12#N13", "length_angstrom": 1.158}
{"bond": "C11:C14", "length_angstrom": 1.396}
{"bond": "C14:C15", "length_angstrom": 1.385}
{"bond": "C15:C8", "length_angstrom": 1.400}

{"angle": "N1-C2-C3", "value_degrees": 176.2}
{"angle": "C2-C3-C4", "value_degrees": 110.6}
{"angle": "C3-C4-O5", "value_degrees": 110.2}
{"angle": "C3-C4-C6", "value_degrees": 111.5}
{"angle": "O5-C4-C6", "value_degrees": 112.7}
{"angle": "C4-C6-C7", "value_degrees": 125.6}
{"angle": "C6-C7-C8", "value_degrees": 127.2}
{"angle": "C7-C8-C9", "value_degrees": 122.4}
{"angle": "C7-C8-C15", "value_degrees": 118.7}
{"angle": "C9-C8-C15", "value_degrees": 118.8}
{"angle": "C8-C9-C10", "value_degrees": 120.5}
{"angle": "C9-C10-C11", "value_degrees": 120.0}
{"angle": "C10-C11-C12", "value_degrees": 120.0}
{"angle": "C10-C11-C14", "value_degrees": 120.1}

## O=C(CBr)OCS

{"bond": "O1=C2", "length_angstrom": 1.203}
{"bond": "C2-C3", "length_angstrom": 1.503}
{"bond": "C3-Br4", "length_angstrom": 1.939}
{"bond": "C2-O5", "length_angstrom": 1.340}
{"bond": "O5-C6", "length_angstrom": 1.432}
{"bond": "C6-S7", "length_angstrom": 1.796}

{"angle": "O1-C2-C3", "value_degrees": 124.3}
{"angle": "O1-C2-O5", "value_degrees": 124.5}
{"angle": "C3-C2-O5", "value_degrees": 111.3}
{"angle": "C2-C3-Br4", "value_degrees": 109.4}
{"angle": "C2-O5-C6", "value_degrees": 114.8}
{"angle": "O5-C6-S7", "value_degrees": 113.9}